## Conformers (computed, gas phase, atoms numbered as in the SMILES, hydrogens last, ±0.4 kJ/mol)

### CS(=O)(=O)C(=O)C(=O)CN

conformer: shape, ΔE (kJ/mol)
1: C1-S2-C5-O6 13°; S2-C5-C7-O8 138°; C5-C7-C9-N10 -53°; C7-C9-N10-H16 -51°; hydrogen bond N10-H···O4 2.23 Å, 0.00
2: C1-S2-C5-O6 7°; S2-C5-C7-O8 130°; C5-C7-C9-N10 -44°; C7-C9-N10-H16 120°, 0.16
3: C1-S2-C5-O6 -7°; S2-C5-C7-O8 -154°; C5-C7-C9-N10 178°; C7-C9-N10-H16 -58°, 0.34
4: C1-S2-C5-O6 -10°; S2-C5-C7-O8 -146°; C5-C7-C9-N10 179°; C7-C9-N10-H16 65°, 0.56
5: C1-S2-C5-O6 -46°; S2-C5-C7-O8 113°; C5-C7-C9-N10 -22°; C7-C9-N10-H16 -96°, 0.87

### CS(=O)(=O)C(=O)C(=O)Cc1ccccc1

1: C1-S2-C5-O6 -14°; S2-C5-C7-O8 30°; C5-C7-C9-C10 62°; C7-C9-C10-C11 57°, 0.00
2: C1-S2-C5-O6 13°; S2-C5-C7-O8 130°; C5-C7-C9-C10 -69°; C7-C9-C10-C11 -62°, 1.60
3: C1-S2-C5-O6 -109°; S2-C5-C7-O8 -44°; C5-C7-C9-C10 -57°; C7-C9-C10-C11 121°, 3.02
4: C1-S2-C5-O6 20°; S2-C5-C7-O8 -110°; C5-C7-C9-C10 45°; C7-C9-C10-C11 -113°, 4.54
5: C1-S2-C5-O6 -34°; S2-C5-C7-O8 107°; C5-C7-C9-C10 -34°; C7-C9-C10-C11 111°, 4.75